## Reaction thermochemistry, computed (isolated molecules, 298.15 K, ±1 kcal/mol)

reaction: heat of reaction (kcal/mol)
- CC(=O)C1CCc2cncc(S)c2CC1[N+](=O)[O-] + chlorine, ClCl -> CC(=O)C1C(Cl)Cc2cncc(S)c2CC1[N+](=O)[O-] + hydrogen chloride, Cl: -27.7
- CC(=O)C1CCc2cncc(S)c2CC1[N+](=O)[O-] + chlorine, ClCl -> CC(=O)C1CCc2c(Cl)ncc(S)c2CC1[N+](=O)[O-] + hydrogen chloride, Cl: -26.5
- CC(=O)C1CCc2cncc(S)c2CC1[N+](=O)[O-] + hydroxylamine, NO -> CC(=NO)C1CCc2cncc(S)c2CC1[N+](=O)[O-] + water, O: -10.6
- CC(=O)C1CCc2cncc(S)c2CC1[N+](=O)[O-] + methylamine, CN -> CN=C(C)C1CCc2cncc(S)c2CC1[N+](=O)[O-] + water, O: -1.6
- CC(=O)C1CCc2cncc(S)c2CC1[N+](=O)[O-] + hydrogen, [H][H] -> CC(O)C1CCc2cncc(S)c2CC1[N+](=O)[O-]: -13.2
- CC(=O)C1CCc2cncc(S)c2CC1[N+](=O)[O-] + methanol, CO -> COC(C)(O)C1CCc2cncc(S)c2CC1[N+](=O)[O-]: -4.6
- CC(=O)C1CCc2cncc(S)c2CC1[N+](=O)[O-] + water, O -> CC(O)(O)C1CCc2cncc(S)c2CC1[N+](=O)[O-]: -2.4
- CC(=O)C1CCc2cncc(S)c2CC1[N+](=O)[O-] + nitric acid, O[N+](=O)[O-] -> CC(=O)C1CCc2cnc([N+](=O)[O-])c(S)c2CC1[N+](=O)[O-] + water, O: -25.6